Conformers (computed, isolated molecules, atoms numbered as in the SMILES, hydrogens last, from a machine-learned potential, ±0.1 kcal/mol)

C=CO[C@@H](/C=C/Cl)c1ccc(F)cc1

{"conformer": "1", "shape": "C1-C2-O3-C4 3°; C2-O3-C4-C5 161°; O3-C4-C5-C6 127°; O3-C4-C8-C9 148°", "energy_above_the_lowest_kcal_per_mol": 0.00}
{"conformer": "2", "shape": "C1-C2-O3-C4 3°; C2-O3-C4-C5 165°; O3-C4-C5-C6 0°; O3-C4-C8-C9 143°", "energy_above_the_lowest_kcal_per_mol": 0.20}
{"conformer": "3", "shape": "C1-C2-O3-C4 -8°; C2-O3-C4-C5 82°; O3-C4-C5-C6 4°; O3-C4-C8-C9 135°", "energy_above_the_lowest_kcal_per_mol": 1.15}
{"conformer": "4", "shape": "C1-C2-O3-C4 -1°; C2-O3-C4-C5 79°; O3-C4-C5-C6 128°; O3-C4-C8-C9 143°", "energy_above_the_lowest_kcal_per_mol": 1.18}
{"conformer": "5", "shape": "C1-C2-O3-C4 174°; C2-O3-C4-C5 172°; O3-C4-C5-C6 2°; O3-C4-C8-C9 -52°", "energy_above_the_lowest_kcal_per_mol": 1.34}

C=CO[C@@H](/C=C\Cl)c1ccc(F)cc1

{"conformer": "1", "shape": "C1-C2-O3-C4 -1°; C2-O3-C4-C5 76°; O3-C4-C5-C6 -138°; O3-C4-C8-C9 -33°", "energy_above_the_lowest_kcal_per_mol": 0.00}
{"conformer": "2", "shape": "C1-C2-O3-C4 4°; C2-O3-C4-C5 165°; O3-C4-C5-C6 -138°; O3-C4-C8-C9 -29°", "energy_above_the_lowest_kcal_per_mol": 0.03}
{"conformer": "3", "shape": "C1-C2-O3-C4 175°; C2-O3-C4-C5 169°; O3-C4-C5-C6 -141°; O3-C4-C8-C9 152°", "energy_above_the_lowest_kcal_per_mol": 1.39}
{"conformer": "4", "shape": "C1-C2-O3-C4 179°; C2-O3-C4-C5 69°; O3-C4-C5-C6 -127°; O3-C4-C8-C9 152°", "energy_above_the_lowest_kcal_per_mol": 1.62}
{"conformer": "5", "shape": "C1-C2-O3-C4 164°; C2-O3-C4-C5 -67°; O3-C4-C5-C6 -140°; O3-C4-C8-C9 36°", "energy_above_the_lowest_kcal_per_mol": 3.09}

NC[C@@H]([SiH3])CCO

{"conformer": "1", "shape": "H8-N1-C2-C3 -173°; N1-C2-C3-Si4 -58°; C2-C3-C5-C6 -73°; C3-C5-C6-O7 74°; C5-C6-O7-H20 -60°; hydrogen bond O7-H···N1 1.86 Å", "energy_above_the_lowest_kcal_per_mol": 0.00}
{"conformer": "2", "shape": "H8-N1-C2-C3 167°; N1-C2-C3-Si4 152°; C2-C3-C5-C6 48°; C3-C5-C6-O7 53°; C5-C6-O7-H20 -78°; hydrogen bond O7-H···N1 2.00 Å", "energy_above_the_lowest_kcal_per_mol": 0.01}
{"conformer": "3", "shape": "H8-N1-C2-C3 -175°; N1-C2-C3-Si4 -179°; C2-C3-C5-C6 -45°; C3-C5-C6-O7 83°; C5-C6-O7-H20 -26°; hydrogen bond O7-H···N1 1.92 Å", "energy_above_the_lowest_kcal_per_mol": 1.01}
{"conformer": "4", "shape": "H8-N1-C2-C3 -159°; N1-C2-C3-Si4 -52°; C2-C3-C5-C6 -54°; C3-C5-C6-O7 -48°; C5-C6-O7-H20 83°; hydrogen bond O7-H···N1 2.02 Å", "energy_above_the_lowest_kcal_per_mol": 1.19}
{"conformer": "5", "shape": "H8-N1-C2-C3 66°; N1-C2-C3-Si4 -72°; C2-C3-C5-C6 53°; C3-C5-C6-O7 54°; C5-C6-O7-H20 65°", "energy_above_the_lowest_kcal_per_mol": 2.85}

NC[C@@H]1CC[C@H](C2CCC2)C1

{"conformer": "1", "shape": "H12-N1-C2-C3 -65°; N1-C2-C3-C4 -177°; C5-C6-C7-C8 173°", "energy_above_the_lowest_kcal_per_mol": 0.00}
{"conformer": "2", "shape": "H12-N1-C2-C3 -177°; N1-C2-C3-C4 -65°; C5-C6-C7-C8 176°", "energy_above_the_lowest_kcal_per_mol": 0.14}
{"conformer": "3", "shape": "H12-N1-C2-C3 178°; N1-C2-C3-C4 -178°; C5-C6-C7-C8 176°", "energy_above_the_lowest_kcal_per_mol": 0.16}
{"conformer": "4", "shape": "H12-N1-C2-C3 -66°; N1-C2-C3-C4 -62°; C5-C6-C7-C8 174°", "energy_above_the_lowest_kcal_per_mol": 0.22}
{"conformer": "5", "shape": "H12-N1-C2-C3 58°; N1-C2-C3-C4 179°; C5-C6-C7-C8 176°", "energy_above_the_lowest_kcal_per_mol": 0.29}

Nc1nccc(Sc2nn[nH]n2)n1

{"conformer": "1", "shape": "H14-N1-C2-N3 -16°; C5-C6-S7-C8 179°; C6-S7-C8-N9 -85°", "energy_above_the_lowest_kcal_per_mol": 0.00}
{"conformer": "2", "shape": "H14-N1-C2-N3 16°; C5-C6-S7-C8 0°; C6-S7-C8-N9 -61°", "energy_above_the_lowest_kcal_per_mol": 0.33}
{"conformer": "3", "shape": "H14-N1-C2-N3 -166°; C5-C6-S7-C8 82°; C6-S7-C8-N9 -176°", "energy_above_the_lowest_kcal_per_mol": 3.58}

CCCCCC=O

{"conformer": "1", "shape": "C1-C2-C3-C4 -179°; C2-C3-C4-C5 -180°; C3-C4-C5-C6 73°; C4-C5-C6-O7 6°", "energy_above_the_lowest_kcal_per_mol": 0.00}
{"conformer": "2", "shape": "C1-C2-C3-C4 175°; C2-C3-C4-C5 64°; C3-C4-C5-C6 176°; C4-C5-C6-O7 2°", "energy_above_the_lowest_kcal_per_mol": 0.59}
{"conformer": "3", "shape": "C1-C2-C3-C4 65°; C2-C3-C4-C5 177°; C3-C4-C5-C6 73°; C4-C5-C6-O7 6°", "energy_above_the_lowest_kcal_per_mol": 0.60}
{"conformer": "4", "shape": "C1-C2-C3-C4 179°; C2-C3-C4-C5 -180°; C3-C4-C5-C6 -66°; C4-C5-C6-O7 126°", "energy_above_the_lowest_kcal_per_mol": 0.62}
{"conformer": "5", "shape": "C1-C2-C3-C4 -179°; C2-C3-C4-C5 -179°; C3-C4-C5-C6 177°; C4-C5-C6-O7 123°", "energy_above_the_lowest_kcal_per_mol": 0.70}